Distorted molecules, computed positions (Å) and forces (eV/Å, ±0.009). Atoms in the order of the SMILES, hydrogens last

# N[C@@H](C(=O)NCB(O)O)c1ccc(F)cc1

Energy above the relaxed shape: 7.124 eV

atom x y z Fx Fy Fz
N1 2.033 -0.779 -0.830 0.634 2.744 -3.361
C2 0.709 -0.078 -0.882 -2.409 -3.022 -1.697
C3 -0.249 -1.012 -0.015 -7.036 25.052 -4.782
O4 -1.308 -0.492 0.415 -0.367 -0.208 -0.445
N5 0.095 -2.023 0.202 9.024 -26.959 7.233
C6 -0.758 -2.913 1.164 3.231 0.248 1.423
B7 -2.211 -3.089 0.749 -4.358 -1.260 -0.074
O8 -3.246 -3.379 1.694 9.056 1.398 2.074
O9 -2.654 -3.238 -0.550 5.407 1.975 -2.470
C10 0.487 1.361 -0.632 2.863 -1.728 6.611
C11 0.666 1.678 0.862 -0.465 7.344 -5.646
C12 0.760 3.152 1.117 -0.392 -5.224 0.107
C13 0.644 4.041 0.104 0.031 2.442 -1.018
F14 0.683 5.375 0.301 0.048 0.410 1.477
C15 0.533 3.777 -1.182 1.253 -5.110 -5.451
C16 0.680 2.281 -1.562 -2.602 4.627 -0.969
H17 2.578 -0.342 -1.691 -1.099 -1.381 2.323
H18 2.484 -0.359 -0.045 0.770 0.273 0.767
H19 0.240 -0.228 -1.900 0.880 -0.275 0.596
H20 1.115 -2.433 0.189 -2.663 1.796 -0.970
H21 -0.163 -3.893 1.280 -1.074 1.298 -0.430
H22 -0.697 -2.437 2.187 -0.123 -0.310 -1.116
H23 -4.051 -3.463 1.404 -6.554 -0.678 -2.880
H24 -1.689 -2.902 -1.165 -4.624 -1.583 2.431
H25 0.673 0.996 1.593 -0.020 -2.393 2.498
H26 0.897 3.580 2.053 0.180 0.249 1.773
H27 0.611 4.416 -2.108 -0.358 -0.120 1.847
H28 0.424 1.971 -2.585 0.767 0.397 0.148

# O=C1[C@H](Br)CC[C@@H]1c1ccncc1

Energy above the relaxed shape: 10.840 eV

atom x y z Fx Fy Fz
O1 2.078 1.270 -0.447 10.410 -0.728 -3.012
C2 1.061 1.210 -0.004 -1.539 9.863 6.037
C3 0.481 2.645 0.837 -8.649 -19.019 2.858
Br4 0.833 2.136 2.717 -0.199 0.340 -0.276
C5 -1.046 2.629 0.550 6.220 -7.809 -8.462
C6 -1.485 0.930 0.242 15.260 3.717 7.428
C7 0.051 0.622 -0.512 -15.645 -8.253 -4.715
C8 -0.016 -0.935 -0.448 4.420 -1.178 -4.309
C9 0.087 -1.774 -1.665 -2.272 3.994 2.759
C10 0.245 -3.100 -1.469 -0.351 -2.492 -6.161
N11 0.464 -3.617 -0.357 1.714 -3.225 3.862
C12 0.780 -2.837 0.711 0.586 -6.302 -1.437
C13 0.709 -1.587 0.569 -3.168 8.977 2.278
H14 0.785 3.410 0.693 7.889 16.404 -3.294
H15 -1.487 3.000 1.221 -6.537 4.797 9.831
H16 -1.366 3.136 -0.333 0.474 0.444 -0.978
H17 -1.329 0.491 1.222 -1.092 -0.353 -0.093
H18 -2.263 1.010 -0.182 -10.314 -0.151 -6.144
H19 -0.392 0.969 -1.542 2.087 -0.449 1.456
H20 -0.325 -1.340 -2.523 0.006 0.276 -1.616
H21 0.262 -3.882 -2.509 -0.332 2.275 3.096
H22 1.269 -3.290 1.533 -0.123 -0.654 0.793
H23 0.704 -0.921 1.449 1.157 -0.476 0.102